Calculated tautomeric equilibria (gas phase, 298.15 K, ±0.4 kcal/mol):

tautomer A: tautomer B | ΔH (A to B) (kcal/mol) | ΔG (A to B) (kcal/mol) | B at equilibrium (%)
CC#CO: CC=C=O | -29.2 | -28.2 | >99
O=C=C(S)CC(=O)O: O=C=C(S)C=C(O)O | 23.6 | 23.2 | <1
O=C=C(S)CC(=O)O: O=CC(S)=CC(=O)O | -6.5 | -5.5 | >99
O=C=C(S)CC(=O)O: O=CC(=S)C=C(O)O | 1.9 | 3.3 | <1
O=C=C(S)CC(=O)O: O=CC(=S)CC(=O)O | -0.4 | -0.2 | 59